Isomers of C14H20N4O3S, calculated (gas phase, 298.15 K, ±0.9 kcal/mol)

| isomer | enthalpy above the lowest of these (kcal/mol) |
| --- | --- |
| COC(=O)[C@H]1CC[C@H]2C[C@H](CN)[C@H](C(=O)c3nnns3)C[C@@H]21 | 0.0 |
| CCO[C@H]1CCC[C@H]1/C=N/C(=N\O)N(C(C)=O)c1cnsc1 | 31.5 |